## Isomers, calculated (isolated molecules, 298.15 K)

### C8H9NO2 (±0.9 kJ/mol)

isomer,enthalpy above the lowest of these (kJ/mol)
OCc1cccc(/C=N/O)c1,0
OCc1cccc(/C=N\O)c1,9

### C12H19N3O5S (±4 kJ/mol)

isomer,enthalpy above the lowest of these (kJ/mol)
CCO[C@@H]1SC[C@H](NC(=O)[C@@H](C)Oc2nonc2O)[C@@H]1C,207
CCOc1c(N)ccc([C@@H](N)O)c1C(=O)CCS(N)(=O)=O,0

### C15H19N3O (±1.2 kJ/mol)

isomer,enthalpy above the lowest of these (kJ/mol)
O=C(N[C@@H]1Cc2ccccc2CN1)[C@]12CCC[C@H]1N2,3
O=C(N[C@@H]1Cc2ccccc2CN1)[C@@]12CCC[C@@H]1N2,0

### C8H10F3NOSi (±3 kJ/mol)

isomer,enthalpy above the lowest of these (kJ/mol)
NCO[SiH2]c1ccc(C(F)(F)F)cc1,11
Nc1ccc([SiH2]OCC(F)(F)F)cc1,0